Proton affinities, computed (isolated molecules, 298.15 K, ±2 kJ/mol):

NCC(Cl)C1CNSC1

ion formed,atom,proton affinity (kJ/mol)
NCC(Cl)C1C[NH2+]SC1,N,962.7
[NH3+]CC(Cl)C1CNSC1,N,960.8
NCC(Cl)C1CN[SH+]C1,S,864.2

NCC(F)(F)n1ncnn1

ion formed,atom,proton affinity (kJ/mol)
[NH3+]CC(F)(F)n1ncnn1,N,867.8
NCC(F)(F)n1nc[nH+]n1,N,854.2
NCC(F)(F)n1ncn[nH+]1,N,830.3
NCC(F)(F)n1nnc[nH+]1,N,826.8

NCC(F)C1SCCS1

ion formed,atom,proton affinity (kJ/mol)
[NH3+]CC(F)C1SCCS1,N,933.0
NCC(F)C1SCC[SH+]1,S,843.2

NCC1(C(N)=O)CCOCC1

ion formed,atom,proton affinity (kJ/mol)
NC(=O)C1(C[NH3+])CCOCC1,N,952.7

NCC1(Cl)CCCOC1

ion formed,atom,proton affinity (kJ/mol)
[NH3+]CC1(Cl)CCCOC1,N,907.1

NCC1(Cl)CCNCC1

ion formed,atom,proton affinity (kJ/mol)
NCC1(Cl)CC[NH2+]CC1,N,951.2

NCC1(Cl)CCSC1

ion formed,atom,proton affinity (kJ/mol)
[NH3+]CC1(Cl)CCSC1,N,904.2
NCC1(Cl)CC[SH+]C1,S,857.7

NCC12CCC(NS(=O)(=O)c3cncnc3)C1CC2

ion formed,atom,proton affinity (kJ/mol)
[NH3+]CC12CCC(NS(=O)(=O)c3cncnc3)C1CC2,N,951.8
NCC12CCC(NS(=O)(=O)c3cnc[nH+]c3)C1CC2,N,901.0

NCC12CCC1SCS2

ion formed,atom,proton affinity (kJ/mol)
[NH3+]CC12CCC1SCS2,N,942.5
NCC12CCC1SC[SH+]2,S,864.8
NCC12CCC1[SH+]CS2,S,844.9

NCC12CCCC1OC2

ion formed,atom,proton affinity (kJ/mol)
[NH3+]CC12CCCC1OC2,N,915.2
NCC12CCCC1[OH+]C2,O,861.9